# Conformers, calculated (gas phase, atoms numbered as in the SMILES, hydrogens last, machine-learned potential, ±0.1 kcal/mol)

## CSC(=O)CC(=O)CF

conformer: shape | ΔE (kcal/mol)
1: C1-S2-C3-O4 1°; S2-C3-C5-C6 -162°; C3-C5-C6-O7 -120°; C5-C6-C8-F9 14° | 0.00
2: C1-S2-C3-O4 -3°; S2-C3-C5-C6 -97°; C3-C5-C6-O7 4°; C5-C6-C8-F9 -4° | 1.21

## COC(=O)C=C=CC(C)C

1: C1-O2-C3-O4 -1°; O2-C3-C5-C6 -2°; C6-C7-C8-C9 -121° | 0.00
2: C1-O2-C3-O4 0°; O2-C3-C5-C6 178°; C6-C7-C8-C9 -4° | 0.17
3: C1-O2-C3-O4 0°; O2-C3-C5-C6 1°; C6-C7-C8-C9 116° | 0.33

## CN(/C=C/C(F)(F)F)CC(=O)O

1: C1-N2-C3-C4 -8°; C3-C4-C5-F6 -125°; C1-N2-C9-C10 -69°; N2-C9-C10-O11 -2°; C9-C10-O12-H20 180° | 0.00
2: C1-N2-C3-C4 -159°; C3-C4-C5-F6 -122°; C1-N2-C9-C10 78°; N2-C9-C10-O11 -13°; C9-C10-O12-H20 178° | 0.24
3: C1-N2-C3-C4 7°; C3-C4-C5-F6 125°; C1-N2-C9-C10 68°; N2-C9-C10-O11 -163°; C9-C10-O12-H20 178° | 0.92

## CN(/C=C\C(F)(F)F)CC(=O)O

1: C1-N2-C3-C4 167°; C3-C4-C5-F6 -57°; C1-N2-C9-C10 -75°; N2-C9-C10-O11 3°; C9-C10-O12-H20 180° | 0.00
2: C1-N2-C3-C4 -9°; C3-C4-C5-F6 175°; C1-N2-C9-C10 -72°; N2-C9-C10-O11 -8°; C9-C10-O12-H20 179° | 0.94
3: C1-N2-C3-C4 168°; C3-C4-C5-F6 -175°; C1-N2-C9-C10 -77°; N2-C9-C10-O11 176°; C9-C10-O12-H20 -178° | 1.45
4: C1-N2-C3-C4 -4°; C3-C4-C5-F6 -70°; C1-N2-C9-C10 -72°; N2-C9-C10-O11 163°; C9-C10-O12-H20 -178° | 1.63

## C=Cc1ccc(C(F)(F)F)cc1C(C)(C)C

1: C1-C2-C3-C4 39°; C5-C6-C7-F8 -127°; C11-C12-C13-C14 111° | 0.00
2: C1-C2-C3-C4 -38°; C5-C6-C7-F8 -34°; C11-C12-C13-C14 7° | 0.06
3: C1-C2-C3-C4 38°; C5-C6-C7-F8 -166°; C11-C12-C13-C14 -7° | 0.10

## CC(=O)Oc1ccc(-c2ccc(N)cc2)cc1

1: C1-C2-O4-C5 180°; C2-O4-C5-C6 125°; C7-C8-C9-C10 -142°; C11-C12-N13-H25 156° | 0.00
2: C1-C2-O4-C5 -179°; C2-O4-C5-C6 -89°; C7-C8-C9-C10 -142°; C11-C12-N13-H25 -156° | 0.14
3: C1-C2-O4-C5 2°; C2-O4-C5-C6 -95°; C7-C8-C9-C10 143°; C11-C12-N13-H25 27° | 3.56
4: C1-C2-O4-C5 0°; C2-O4-C5-C6 93°; C7-C8-C9-C10 -142°; C11-C12-N13-H25 26° | 3.58